**Reaction enthalpies from bond strengths, computed (gas phase, 298.15 K, bond dissociation enthalpies in kJ/mol, ±2 kJ/mol)**

C=CC(CCO)N=C=O + chloromethane (CCl) -> methane (C) + C=CC(CC(O)Cl)N=C=O
Broken: H-C in C=CC(CCO)N=C=O 391.9, C-Cl in chloromethane (CCl) 349.7
Formed: H-C in methane (C) 438.0, C-Cl in C=CC(CC(O)Cl)N=C=O 348.8
ΔH = 741.6 - 786.8 = -45.2 kJ/mol